Relaxed molecules: computed positions (Å); atoms in the order of the SMILES, hydrogens last

atom x y z
N1 -0.849 1.436 1.573
C2 -0.167 0.737 0.605
N3 0.928 1.276 0.092
C4 1.556 0.619 -0.896
C5 1.127 -0.591 -1.401
C6 -0.023 -1.166 -0.851
C7 -0.675 -0.499 0.158
O8 -1.801 -0.951 0.791
H9 -1.454 0.895 2.165
H10 -0.301 2.142 2.032
H11 2.444 1.098 -1.286
H12 1.668 -1.080 -2.197
H13 -0.397 -2.118 -1.206
H14 -2.052 -1.799 0.420

Bonds of each atom but hydrogen, with their lengths:
N1: C2 1.375, H9 1.005, H10 1.005
C2: N1 1.375, N3 1.324, C7 1.409
N3: C2 1.324, C4 1.342
C4: N3 1.342, C5 1.380, H11 1.082
C5: C4 1.380, C6 1.398, H12 1.080
C6: C5 1.398, C7 1.374, H13 1.083
C7: C2 1.409, C6 1.374, O8 1.369
O8: C7 1.369, H14 0.959

Aromatic bonds: C2:N3, C2:C7, N3:C4, C4:C5, C5:C6, C6:C7

SMILES: Nc1ncccc1O


atom x y z
N1 0.364 -1.902 0.268
C2 0.488 -0.642 0.343
C3 -0.655 0.201 0.829
Si4 -1.817 0.648 -0.583
C5 1.709 0.163 -0.048
Cl6 3.009 -0.811 -0.754
H7 1.214 -2.319 -0.108
H8 -1.221 -0.364 1.567
H9 -0.297 1.121 1.298
H10 -1.052 1.343 -1.641
H11 -2.420 -0.572 -1.140
H12 -2.870 1.553 -0.086
H13 2.113 0.661 0.831
H14 1.434 0.923 -0.778

Bonds of each atom but hydrogen, with their lengths:
N1: C2 1.268, H7 1.019
C2: N1 1.268, C3 1.501, C5 1.514
C3: C2 1.501, Si4 1.882, H8 1.088, H9 1.093
Si4: C3 1.882, H10 1.479, H11 1.470, H12 1.475
C5: C2 1.514, Cl6 1.771, H13 1.088, H14 1.089
Cl6: C5 1.771

Double bond: N1=C2

SMILES: N=C(C[SiH3])CCl


atom x y z
C1 -0.473 -1.590 2.268
C2 -1.055 -1.636 1.068
C3 -2.252 -2.498 0.798
C4 -0.585 -0.845 -0.125
C5 0.591 0.084 0.119
N6 0.145 1.244 0.897
O7 0.949 1.627 1.722
P8 1.282 0.700 -1.507
C9 -0.045 1.831 -2.089
C10 2.514 1.922 -0.917
H11 0.381 -0.964 2.478
H12 -0.856 -2.186 3.084
H13 -2.047 -3.196 -0.016
H14 -3.102 -1.887 0.488
H15 -2.538 -3.067 1.678
H16 -0.329 -1.540 -0.930
H17 -1.425 -0.249 -0.496
H18 1.423 -0.407 0.632
H19 -0.930 1.255 -2.356
H20 0.317 2.316 -2.995
H21 -0.314 2.589 -1.358
H22 2.087 2.685 -0.267
H23 3.310 1.407 -0.383
H24 2.949 2.403 -1.792

Bonds of each atom but hydrogen, with their lengths:
C1: C2 1.334, H11 1.079, H12 1.081
C2: C1 1.334, C3 1.500, C4 1.507
C3: C2 1.500, H13 1.092, H14 1.092, H15 1.086
C4: C2 1.507, C5 1.518, H16 1.094, H17 1.095
C5: C4 1.518, N6 1.466, P8 1.871, H18 1.094
N6: C5 1.466, O7 1.214
O7: N6 1.214
P8: C5 1.871, C9 1.838, C10 1.833
C9: P8 1.838, H19 1.089, H20 1.090, H21 1.087
C10: P8 1.833, H22 1.089, H23 1.088, H24 1.089

Double bonds: C1=C2, N6=O7

SMILES: C=C(C)C[C@H](N=O)P(C)C


atom x y z
F1 -0.521 -0.608 2.251
C2 -0.218 0.654 1.792
C3 0.832 0.572 0.701
C4 0.311 -0.128 -0.524
C5 0.238 -1.520 -0.574
C6 -0.263 -2.169 -1.694
C7 -0.696 -1.415 -2.777
Cl8 -1.316 -2.216 -4.180
C9 -0.634 -0.030 -2.754
C10 -0.130 0.605 -1.624
C11 0.258 1.459 2.990
F12 1.385 0.968 3.504
F13 -0.657 1.476 3.956
F14 0.490 2.725 2.623
H15 -1.139 1.114 1.431
H16 1.142 1.585 0.449
H17 1.699 0.050 1.107
H18 0.575 -2.103 0.272
H19 -0.317 -3.246 -1.733
H20 -0.970 0.540 -3.607
H21 -0.073 1.685 -1.607

Bonds of each atom but hydrogen, with their lengths:
F1: C2 1.377
C2: F1 1.377, C3 1.516, C11 1.520, H15 1.091
C3: C2 1.516, C4 1.504, H16 1.089, H17 1.090
C4: C3 1.504, C5 1.395, C10 1.393
C5: C4 1.395, C6 1.388, H18 1.081
C6: C5 1.388, C7 1.389, H19 1.079
C7: C6 1.389, Cl8 1.730, C9 1.387
Cl8: C7 1.730
C9: C7 1.387, C10 1.391, H20 1.080
C10: C4 1.393, C9 1.391, H21 1.082
C11: C2 1.520, F12 1.332, F13 1.331, F14 1.338
F12: C11 1.332
F13: C11 1.331
F14: C11 1.338

Aromatic bonds: C4:C5, C4:C10, C5:C6, C6:C7, C7:C9, C9:C10

SMILES: F[C@H](Cc1ccc(Cl)cc1)C(F)(F)F


atom x y z
C1 -0.792 -4.046 -1.733
C2 -0.691 -2.710 -1.684
C3 -1.867 -1.799 -1.514
C4 0.634 -2.111 -1.786
N5 0.749 -0.837 -1.767
O6 2.114 -0.496 -1.863
C7 2.357 0.846 -1.736
O8 3.499 1.201 -1.803
C9 1.186 1.765 -1.494
C10 0.646 1.636 -0.089
C11 -0.719 1.509 0.139
C12 -1.217 1.411 1.435
C13 -0.363 1.430 2.535
C14 -0.891 1.312 3.936
C15 1.007 1.556 2.299
C16 1.507 1.661 1.008
H17 0.083 -4.669 -1.851
H18 -1.751 -4.537 -1.657
H19 -1.943 -1.110 -2.354
H20 -1.749 -1.193 -0.615
H21 -2.787 -2.373 -1.441
H22 1.510 -2.748 -1.869
H23 0.396 1.558 -2.211
H24 1.570 2.769 -1.665
H25 -1.399 1.480 -0.703
H26 -2.284 1.317 1.591
H27 -0.579 2.161 4.544
H28 -1.978 1.271 3.943
H29 -0.515 0.409 4.420
H30 1.692 1.575 3.138
H31 2.574 1.760 0.850

Bonds of each atom but hydrogen, with their lengths:
C1: C2 1.341, H17 1.081, H18 1.080
C2: C1 1.341, C3 1.497, C4 1.458
C3: C2 1.497, H19 1.089, H20 1.091, H21 1.087
C4: C2 1.458, N5 1.279, H22 1.086
N5: C4 1.279, O6 1.410
O6: N5 1.410, C7 1.370
C7: O6 1.370, O8 1.198, C9 1.508
O8: C7 1.198
C9: C7 1.508, C10 1.511, H23 1.087, H24 1.088
C10: C9 1.511, C11 1.390, C16 1.395
C11: C10 1.390, C12 1.392, H25 1.083
C12: C11 1.392, C13 1.393, H26 1.082
C13: C12 1.393, C14 1.502, C15 1.396
C14: C13 1.502, H27 1.090, H28 1.088, H29 1.091
C15: C13 1.396, C16 1.388, H30 1.083
C16: C10 1.395, C15 1.388, H31 1.083

Double bonds: C1=C2, C4=N5, C7=O8
Aromatic bonds: C10:C11, C10:C16, C11:C12, C12:C13, C13:C15, C15:C16

SMILES: C=C(C)/C=N/OC(=O)Cc1ccc(C)cc1


atom x y z
C1 -1.530 2.181 -1.791
C2 -0.832 1.370 -0.798
C3 -0.256 0.703 0.028
C4 0.430 -0.121 1.012
C5 -0.225 -1.455 1.360
C6 0.827 -2.148 0.918
Cl7 1.189 -3.817 0.852
C8 1.645 -0.966 0.479
H9 -0.996 2.171 -2.740
H10 -1.611 3.213 -1.457
H11 -2.534 1.799 -1.963
H12 0.695 0.471 1.889
H13 -1.179 -1.707 1.792
H14 1.799 -0.881 -0.593
H15 2.581 -0.812 1.012

Bonds of each atom but hydrogen, with their lengths:
C1: C2 1.460, H9 1.089, H10 1.088, H11 1.088
C2: C1 1.460, C3 1.208
C3: C2 1.208, C4 1.455
C4: C3 1.455, C5 1.526, C8 1.573, H12 1.091
C5: C4 1.526, C6 1.335, H13 1.077
C6: C5 1.335, Cl7 1.709, C8 1.503
Cl7: C6 1.709
C8: C4 1.573, C6 1.503, H14 1.086, H15 1.088

Double bond: C5=C6
Triple bond: C2#C3

SMILES: CC#C[C@H]1C=C(Cl)C1


atom x y z
C1 2.606 1.260 0.062
O2 1.925 0.268 -0.704
C3 0.802 -0.231 -0.156
C4 0.158 -1.199 -1.121
N5 -0.342 -0.571 -2.337
N6 0.435 0.152 0.998
C7 -0.784 -0.373 1.559
C8 -2.029 0.216 0.934
O9 -2.099 0.748 -0.143
O10 -3.096 0.044 1.735
H11 3.465 1.546 -0.536
H12 2.919 0.854 1.021
H13 1.955 2.114 0.240
H14 0.905 -1.944 -1.393
H15 -0.664 -1.719 -0.638
H16 -1.021 0.134 -2.080
H17 0.420 -0.093 -2.801
H18 -0.883 -1.460 1.471
H19 -0.813 -0.148 2.623
H20 -3.857 0.400 1.260

Bonds of each atom but hydrogen, with their lengths:
C1: O2 1.426, H11 1.085, H12 1.087, H13 1.088
O2: C1 1.426, C3 1.346
C3: O2 1.346, C4 1.511, N6 1.270
C4: C3 1.511, N5 1.457, H14 1.090, H15 1.086
N5: C4 1.457, H16 1.012, H17 1.012
N6: C3 1.270, C7 1.441
C7: N6 1.441, C8 1.512, H18 1.095, H19 1.088
C8: C7 1.512, O9 1.203, O10 1.345
O9: C8 1.203
O10: C8 1.345, H20 0.965

Double bonds: C3=N6, C8=O9

SMILES: CO/C(CN)=N/CC(=O)O


atom x y z
C1 1.302 -1.333 0.791
S2 0.956 0.382 0.872
O3 2.170 1.091 1.043
O4 -0.168 0.623 1.713
O5 0.488 0.668 -0.653
C6 -0.808 1.109 -0.877
N7 -1.767 -0.044 -1.082
O8 -2.884 0.291 -1.426
O9 -1.375 -1.178 -0.888
H10 2.073 -1.486 0.043
H11 0.390 -1.861 0.538
H12 1.666 -1.608 1.776
H13 -1.218 1.676 -0.048
H14 -0.825 1.669 -1.804

Bonds of each atom but hydrogen, with their lengths:
C1: S2 1.751, H10 1.085, H11 1.084, H12 1.086
S2: C1 1.751, O3 1.416, O4 1.424, O5 1.621
O3: S2 1.416
O4: S2 1.424
O5: S2 1.621, C6 1.387
C6: O5 1.387, N7 1.514, H13 1.085, H14 1.083
N7: C6 1.514, O8 1.216, O9 1.215
O8: N7 1.216
O9: N7 1.215

Double bonds: S2=O3, S2=O4, N7=O8

SMILES: CS(=O)(=O)OC[N+](=O)[O-]